# Geometry, computed (isolated molecules, Å, at the energy minimum)

22
C8H10F2NP
C -2.9676 -0.0277 0.2734
H -1.7166 -0.5907 1.9409
C 1.9884 -0.7291 -0.1011
C 1.7961 -2.2173 -0.1046
F 0.4977 -2.5272 -0.3795
H 2.7173 1.8190 1.2918
H 1.5822 2.1052 -0.0550
C -2.9559 0.5328 -0.9941
C -1.7617 -0.1532 0.9536
N -0.5758 0.8303 -0.8839
C 1.6718 1.7981 0.9859
H 1.7216 -0.3232 -1.0781
C -0.5907 0.2845 0.3411
H 2.0555 -2.6980 0.8380
H -3.8640 0.6494 -1.5669
H 3.0435 -0.5276 0.0925
H -1.6932 1.3856 -2.5141
H -3.8912 -0.3639 0.7227
C -1.7374 0.9456 -1.5259
H 1.1187 2.4927 1.6161
P 1.0118 0.1044 1.2311
F 2.5496 -2.7899 -1.0838

Structure: C[P@](CC(F)F)c1ccccn1

33
C12H17N3O
H 1.0129 2.3621 -0.1634
C 0.6225 0.5998 -2.1562
H 0.5593 -0.0932 -4.1257
C 0.4918 -0.3616 -3.0799
H 1.2232 2.6668 2.7349
H -0.1095 -4.9828 -3.1463
N -0.2792 -3.5854 -1.6510
H 0.5656 -2.8304 -4.7458
C 0.3128 -2.8386 -3.7020
C 0.2613 -1.7747 -2.8523
H 1.0484 -0.5256 -0.3896
H -1.3197 -0.2334 -0.6934
C -0.0319 -3.9411 -2.8846
C 1.9216 1.2033 1.2870
H 2.8936 1.6847 1.4029
C -0.8974 0.3114 1.2157
H -1.2065 0.4423 3.8166
C 0.5950 0.4350 -0.6616
H 2.1021 0.1298 1.3542
N 1.4440 1.4508 -0.0723
H -0.7878 2.4001 1.5090
H -0.3706 -0.5937 1.5575
C -2.2719 0.3914 1.8993
H -2.1180 1.9433 3.5529
H 0.7734 1.6147 -2.5028
C -0.4618 1.5153 2.0609
O -0.0956 -2.2033 -1.6230
C 0.9989 1.6387 2.4433
H -2.9251 1.0610 1.3412
N -0.8041 0.4996 -0.2170
C -1.5749 1.1389 3.0633
H -2.7915 -0.5388 2.1152
H 1.2189 1.0138 3.3128

Structure: C(=C/[C@H]1NCC[C@@H]2CC[C@H]2N1)/c1ccno1

33
C12H17N3O
C 1.9612 -0.9813 0.5343
H -1.8380 0.1871 2.4607
H -0.0081 -1.0346 1.9436
H -1.3285 -5.0483 -1.7756
H 2.7532 -2.8879 0.2120
O -0.4871 -2.3254 -0.3876
C -0.7872 -4.2457 -1.3043
H 1.2968 3.3342 -0.1056
N 0.0624 -0.0549 1.6995
C 0.5881 -4.1656 -0.9814
H 0.6753 1.2987 -2.1627
C -1.2918 0.4799 1.5637
C 0.7066 2.4274 -0.2310
H -2.3718 2.3060 1.5722
H -1.5610 1.0193 -1.1634
C 1.8768 -2.2586 0.1361
C -1.2232 2.0534 -1.2030
H 0.4096 3.0389 -2.3250
H -1.0011 3.6847 0.2079
C -1.3289 1.9968 1.4605
H 1.8345 1.6326 1.2612
C 0.2413 2.1751 -1.6849
C -0.7940 2.6125 0.1766
H 2.9090 -0.6340 0.9259
H -1.8164 0.0325 0.7095
H 1.3599 -4.8937 -1.1482
C 0.8718 0.0562 0.4814
H -0.7831 2.4135 2.3116
H -1.9662 2.6353 -1.7442
N -1.4405 -3.1666 -0.9595
N 1.4983 1.3568 0.3458
H 0.2642 -0.1106 -0.4132
C 0.7177 -2.9338 -0.4128

Structure: C(=C/[C@H]1NCC[C@@H]2CC[C@@H]2N1)/c1ccno1

28
C14H12N2
C 0.0627 1.5335 0.2707
H 1.9132 -2.8995 -0.5228
H 3.0208 3.1816 -0.0760
C 1.2390 4.0266 0.7706
C 1.8411 5.3007 1.0294
C -0.6762 2.5697 0.8562
H -2.7260 0.5797 -0.0574
H -1.7051 2.3951 1.1362
H -0.6775 4.5961 1.5543
C -0.6553 -1.9713 -0.3906
H -1.8614 -4.1480 -1.6384
C 1.1323 -3.6389 -0.6390
N 2.3283 6.3307 1.2389
C 1.4009 1.7748 -0.0627
C -1.9521 -1.4890 -0.3672
H 1.1614 -0.9703 -0.0272
H -1.8731 -4.4343 0.0959
C -1.8942 -0.1010 -0.1090
N 0.1712 -0.9005 -0.1679
C -0.1011 3.8038 1.0998
H -0.7748 -5.3539 -0.9408
C -0.1715 -3.3285 -0.6019
H 1.4516 -4.6587 -0.7941
H -2.8390 -2.0753 -0.5315
C 1.9884 3.0043 0.1879
C -0.5618 0.2442 0.0182
H 1.9867 1.0075 -0.5503
C -1.2285 -4.3791 -0.7814

Structure: C=C(C)c1ccc(-c2ccc(C#N)cc2)[nH]1